Calculated conformers (isolated molecules, atoms numbered as in the SMILES, hydrogens last, machine-learned potential, ±0.004 eV):

C/C=C/C=C/Br:

conformer: shape | ΔE (eV)
1: C2-C3-C4-C5 180° | 0.000
2: C2-C3-C4-C5 -38° | 0.127

C/C=C/C=C\Br:

1: C2-C3-C4-C5 -180° | 0.000
2: C2-C3-C4-C5 -32° | 0.175

C/C=C\C=C/Br:

1: C2-C3-C4-C5 180° | 0.000
2: C2-C3-C4-C5 -58° | 0.140